Vibrations of C[C@@H](c1cc(Br)n[nH]1)[C@]1(C(F)F)CCCC[C@](Br)(C(C)(C)C)CC1, C18H28Br2F2N2, calculated (isolated molecules, harmonic)

Harmonic vibrations (cm^-1): 22, 26, 52, 54, 69, 86, 101, 117, 126, 151, 160, 182, 192, 201, 220, 233, 236, 240, 246, 256, 269, 291, 300, 310, 319, 327, 333, 348, 353, 371, 372, 409, 412, 422, 438, 452, 478, 482, 516, 527, 562, 591, 627, 633, 676, 702, 724, 731, 750, 791, 809, 834, 866, 881, 900, 912, 948, 951, 957, 964, 966, 968, 1007, 1017, 1036, 1039, 1050, 1052, 1061, 1080, 1088, 1097, 1119, 1126, 1136, 1145, 1159, 1177, 1180, 1209, 1228, 1241, 1253, 1263, 1276, 1289, 1298, 1306, 1316, 1324, 1335, 1344, 1352, 1385, 1391, 1394, 1396, 1400, 1400, 1404, 1405, 1411, 1418, 1432, 1432, 1440, 1477, 1484, 1486, 1489, 1493, 1496, 1498, 1500, 1504, 1514, 1515, 1518, 1523, 1527, 1531, 1594, 3022, 3033, 3037, 3039, 3041, 3043, 3045, 3055, 3061, 3069, 3070, 3080, 3084, 3099, 3099, 3104, 3108, 3112, 3115, 3117, 3129, 3130, 3133, 3140, 3144, 3152, 3272, 3663
Zero-point energy: 278.3 kcal/mol
Entropy at 298.15 K (vibrations below 60 cm^-1 counted as 60): 699.8 J/(mol K)
Rotational constants (GHz): 0.385, 0.063, 0.060